Enthalpies of isomers (calculated, isolated molecules, 298.15 K)

C7H12FN5O2S (±0.7 kcal/mol):

{"isomer": "C[C@@H](N)c1nc(F)nc(S(N)(=O)=O)c1CN", "delta_h_relative_to_the_lowest_isomer_listed_kcal_per_mol": 0.0}
{"isomer": "CN[C@@](F)(C=O)[C@@H](Oc1nnns1)N(C)C", "delta_h_relative_to_the_lowest_isomer_listed_kcal_per_mol": 61.5}

C12H15F3N2O2 (±0.3 kcal/mol):

{"isomer": "C#C[C@@]12CCCC[C@@H]1[C@@H](C(N)=O)[C@H](OC(F)(F)F)N2", "delta_h_relative_to_the_lowest_isomer_listed_kcal_per_mol": 0.0}
{"isomer": "C#C[C@@]12CCCC[C@@H]1[C@H](C(N)=O)[C@@H](OC(F)(F)F)N2", "delta_h_relative_to_the_lowest_isomer_listed_kcal_per_mol": 1.0}
{"isomer": "C#C[C@@]12CCCC[C@@H]1[C@H](C(N)=O)[C@H](OC(F)(F)F)N2", "delta_h_relative_to_the_lowest_isomer_listed_kcal_per_mol": 1.9}
{"isomer": "C#C[C@@]12CCCC[C@H]1[C@@H](C(N)=O)[C@@H](OC(F)(F)F)N2", "delta_h_relative_to_the_lowest_isomer_listed_kcal_per_mol": 5.6}

C8H14O2 (±0.2 kcal/mol):

{"isomer": "C1CC[C@@H]2COO[C@@H]2CC1", "delta_h_relative_to_the_lowest_isomer_listed_kcal_per_mol": 0.0}
{"isomer": "C1CC[C@@H]2COO[C@H]2CC1", "delta_h_relative_to_the_lowest_isomer_listed_kcal_per_mol": 1.7}

C11H10O (±0.2 kcal/mol):

{"isomer": "C#CC/C=C/C(=C)c1ccco1", "delta_h_relative_to_the_lowest_isomer_listed_kcal_per_mol": 0.0}
{"isomer": "C#CC/C=C\\C(=C)c1ccco1", "delta_h_relative_to_the_lowest_isomer_listed_kcal_per_mol": 1.3}

C19H31NO4 (±0.3 kcal/mol):

{"isomer": "C=C(/C=C/[C@@H]1C[C@@H]([C@H](O)[C@H](O)CC)CCCC[C@@H]1C(C)=O)C(N)=O", "delta_h_relative_to_the_lowest_isomer_listed_kcal_per_mol": 0.0}
{"isomer": "C=C(/C=C/[C@@H]1C[C@H]([C@@H](O)[C@H](O)CC)CCCC[C@H]1C(C)=O)C(N)=O", "delta_h_relative_to_the_lowest_isomer_listed_kcal_per_mol": 1.4}
{"isomer": "C=C(/C=C/[C@@H]1C[C@@H]([C@@H](O)[C@@H](O)CC)CCCC[C@@H]1C(C)=O)C(N)=O", "delta_h_relative_to_the_lowest_isomer_listed_kcal_per_mol": 2.1}
{"isomer": "C=C(/C=C/[C@@H]1C[C@H]([C@@H](O)[C@@H](O)CC)CCCC[C@@H]1C(C)=O)C(N)=O", "delta_h_relative_to_the_lowest_isomer_listed_kcal_per_mol": 2.7}

C9H12O4 (±0.6 kcal/mol):

{"isomer": "OC(O)[C@@H](O)COc1ccccc1", "delta_h_relative_to_the_lowest_isomer_listed_kcal_per_mol": 0.0}
{"isomer": "CC(=O)[C@@H](O)[C@@H](O)Cc1ccco1", "delta_h_relative_to_the_lowest_isomer_listed_kcal_per_mol": 7.2}
{"isomer": "CC(=O)C[C@@H](O)[C@H](O)c1ccco1", "delta_h_relative_to_the_lowest_isomer_listed_kcal_per_mol": 8.3}
{"isomer": "C=CC[C@@H](O)/C=C/C(=O)OC(C)=O", "delta_h_relative_to_the_lowest_isomer_listed_kcal_per_mol": 9.6}
{"isomer": "O=C(O)C[C@@H](O)/C=C/C(=O)C1CC1", "delta_h_relative_to_the_lowest_isomer_listed_kcal_per_mol": 10.0}
{"isomer": "CC(=O)O[C@@H](O)/C=C/C(=O)C1CC1", "delta_h_relative_to_the_lowest_isomer_listed_kcal_per_mol": 13.9}
{"isomer": "COC(=O)[C@@H](O)/C=C/C(=O)C1CC1", "delta_h_relative_to_the_lowest_isomer_listed_kcal_per_mol": 23.1}
{"isomer": "C=C(C)[C@@H](O)/C=C/C(=O)C(=O)OC", "delta_h_relative_to_the_lowest_isomer_listed_kcal_per_mol": 24.5}
{"isomer": "COCCC(=O)[C@@H](O)c1ccco1", "delta_h_relative_to_the_lowest_isomer_listed_kcal_per_mol": 25.7}
{"isomer": "COC(=O)C(=O)/C=C/[C@@H](O)C1CC1", "delta_h_relative_to_the_lowest_isomer_listed_kcal_per_mol": 32.6}
{"isomer": "CC(=O)C[C@@H](O)/C=C/C(=O)[C@H]1CO1", "delta_h_relative_to_the_lowest_isomer_listed_kcal_per_mol": 36.7}
{"isomer": "CO[C@@](O)(Cc1ccco1)[C@@H]1CO1", "delta_h_relative_to_the_lowest_isomer_listed_kcal_per_mol": 41.6}

C5H4N2OS (±0.4 kcal/mol):

{"isomer": "O=Cc1ccnc(S)n1", "delta_h_relative_to_the_lowest_isomer_listed_kcal_per_mol": 0.0}
{"isomer": "O=Cc1cnc(S)nc1", "delta_h_relative_to_the_lowest_isomer_listed_kcal_per_mol": 0.4}
{"isomer": "O=Cc1cnc(S)cn1", "delta_h_relative_to_the_lowest_isomer_listed_kcal_per_mol": 4.7}
{"isomer": "O=Cc1ncc(S)cn1", "delta_h_relative_to_the_lowest_isomer_listed_kcal_per_mol": 6.5}
{"isomer": "N#CCSC(=O)CC#N", "delta_h_relative_to_the_lowest_isomer_listed_kcal_per_mol": 6.9}
{"isomer": "[N-]=[N+]=Cc1ccc(S)o1", "delta_h_relative_to_the_lowest_isomer_listed_kcal_per_mol": 44.6}

C8H16FP (±0.2 kcal/mol):

{"isomer": "CP(C)[C@H]1CC[C@H](F)CC1", "delta_h_relative_to_the_lowest_isomer_listed_kcal_per_mol": 0.0}
{"isomer": "CP(C)[C@H]1CC[C@@H](F)CC1", "delta_h_relative_to_the_lowest_isomer_listed_kcal_per_mol": 0.2}